Isomers (computed, gas phase, 298.15 K)

C10H21NOSi (±1 kJ/mol)

isomer                                   ΔH relative to the lowest isomer listed (kJ/mol)
CC(C)(C)[C@@H]1C(=O)N[C@H]1[Si](C)(C)C   0.0
CC(C)(C)[C@@H]1C(=O)N[C@@H]1[Si](C)(C)C  26.5

C8H15NO3Si (±2 kJ/mol)

isomer                                    ΔH relative to the lowest isomer listed (kJ/mol)
C[Si](C)(C)CC(=O)C(=O)CC(N)=O             0.0
C[Si](C)(C)/C(O)=C/C(=O)CC(N)=O           10.0
C[Si](C)(C)CC(=O)/N=C\CC(=O)O             15.1
CC(=O)O/C=N/C(=O)C[Si](C)(C)C             32.9
C[Si](C)(C)/C=N/C(=O)CCC(=O)O             40.0
CC(=O)OCC(=O)/N=C/[Si](C)(C)C             86.8
CC(=O)/C=N/OC(=O)C[Si](C)(C)C             182.3
C=C[C@@H](O/C=C/[N+](=O)[O-])[Si](C)(C)C  469.6

C10H13NO (±0.9 kJ/mol)

isomer                        ΔH relative to the lowest isomer listed (kJ/mol)
N[C@@H]1C[C@@H](c2ccccc2)CO1  0.0
N[C@@H]1C[C@H](c2ccccc2)CO1   0.1

C10H6FNO2 (±3 kJ/mol)

isomer                         ΔH relative to the lowest isomer listed (kJ/mol)
O=C(O)c1ccc2ccc(F)nc2c1        0.0
O=C(O)c1ccc2ccc(F)cc2n1        19.2
N#Cc1ccc(C(=O)CC(=O)F)cc1      96.3
N#Cc1ccc(C(=O)C(=O)CF)cc1      187.5
O=Cc1cc(-c2ccc(F)cc2)on1       258.4
O=Cc1cc(-c2ccc(F)cc2)no1       266.0
O=[N+]([O-])c1ccc2cccc(F)c2c1  330.4
O=[N+]([O-])c1cccc2ccc(F)cc12  343.5

C8H11Br (±0.8 kJ/mol)

isomer                       ΔH relative to the lowest isomer listed (kJ/mol)
Br[C@@H]1C[C@H]1/C=C/C1CC1   0.0
Br[C@@H]1C[C@@H]1/C=C\C1CC1  2.6
Br[C@@H]1C[C@H]1/C=C\C1CC1   3.3
Br[C@@H]1C[C@@H]1/C=C/C1CC1  5.5

C9H10N2O3S (±3 kJ/mol)

isomer                           ΔH relative to the lowest isomer listed (kJ/mol)
CSCC(=O)Nc1cccc([N+](=O)[O-])c1  0.0
CSc1cccc(NC(=O)C[N+](=O)[O-])c1  12.2

C6H11F3N2 (±0.9 kJ/mol)

isomer                ΔH relative to the lowest isomer listed (kJ/mol)
CN(C)C/C=N/CC(F)(F)F  0.0
CN(C)C/C=N\CC(F)(F)F  13.1

C12H13N7O3 (±1.3 kJ/mol)

isomer                                 ΔH relative to the lowest isomer listed (kJ/mol)
NC(=O)c1ccnc(/N=C/c2nncn2C(=O)CCCO)n1  0.0
NC(=O)c1ccnc(/N=C\c2nncn2C(=O)CCCO)n1  25.3